Electron affinities of radicals (calculated, isolated molecules, 298.15 K, machine-learned potential, ±0.5 kcal/mol)

radical,anion,electron affinity (kcal/mol)
COC(=O)COC(=O)[C](N)O,COC(=O)COC(=O)[C-](N)O,24.1
CO[C](N)C(=O)OCC(=O)OC,COC(=O)COC(=O)[C-](N)OC,27.7
COC(=O)COC(=O)[C](N)Cc1ccccc1,COC(=O)COC(=O)[C-](N)Cc1ccccc1,30.5
COC(=O)COC(=O)C([NH])Cc1ccccc1,COC(=O)COC(=O)C([NH-])Cc1ccccc1,36.5
COC(=O)COC(=O)C([NH])O,COC(=O)COC(=O)C([NH-])O,44.3
COC(=O)[CH]OC(=O)C(N)OC,COC(=O)[CH-]OC(=O)C(N)OC,45.6
COC(=O)[CH]OC(=O)C(N)Cc1ccccc1,COC(=O)[CH-]OC(=O)C(N)Cc1ccccc1,49.0
COC(=O)[CH]OC(=O)C(N)[N+](=O)[O-],COC(=O)[CH-]OC(=O)C(N)[N+](=O)[O-],50.2
COC(=O)[CH]OC(=O)C(N)O,COC(=O)[CH-]OC(=O)C(N)O,50.8
COC(=O)COC(=O)C(N)[O],COC(=O)COC(=O)C(N)[O-],62.6